Calculated bonds broken and formed (gas phase, 298.15 K, bond dissociation enthalpies in kcal/mol, machine-learned potential, ±0.6 kcal/mol)

NC(=O)C1CN(C2CC2)CCO1 + OO (hydrogen peroxide) -> OC1CC1 (hydroxycyclopropane) + NC(=O)C1CN(O)CCO1
Broken: C-N in NC(=O)C1CN(C2CC2)CCO1 92.5, O-O in OO (hydrogen peroxide) 50.1
Formed: C-O in OC1CC1 (hydroxycyclopropane) 102.7, N-O in NC(=O)C1CN(O)CCO1 63.3
ΔH = 142.6 - 166.0 = -23.4 kcal/mol

NC(=O)C1CN(N)CCO1 + OO (hydrogen peroxide) -> NO (hydroxylamine) + NN1CCOC(C(=O)O)C1
Broken: N-C in NC(=O)C1CN(N)CCO1 102.5, O-O in OO (hydrogen peroxide) 50.1
Formed: N-O in NO (hydroxylamine) 63.6, C-O in NN1CCOC(C(=O)O)C1 109.6
ΔH = 152.6 - 173.2 = -20.6 kcal/mol